## Electron affinities of radicals (calculated, isolated molecules, 298.15 K, ±3 kJ/mol)

radical	anion	electron affinity (kJ/mol)
CN(C)c1ccc2nc(C([O])=O)[nH]c2c1	CN(C)c1ccc2nc(C(=O)[O-])[nH]c2c1	387.4
CN(C)c1ccc2c(c1)[N]C(C(=O)O)=N2	CN(C)c1ccc2nc(C(=O)O)[n-]c2c1	319.4